**Enthalpies of homolysis of CS(=O)(=O)CC(N)CS, calculated (isolated molecules, 298.15 K, ±0.5 kcal/mol)**

bond: radicals formed, enthalpy of homolysis (kcal/mol)
C-S: [CH3] (methyl radical) + NC(CS)C[S](=O)=O, 72.0
C-S: C[S](=O)=O + [CH2]C(N)CS, 73.3
C-C: CS(=O)(=O)C[CH]N + [CH2]S, 74.2
C-S: [CH2]C(N)CS(C)(=O)=O + [SH] (sulfanyl radical), 77.1
C-C: [CH2]S(C)(=O)=O + N[CH]CS, 85.7
C-N: CS(=O)(=O)C[CH]CS + [NH2] (amino radical), 85.7
S-H: CS(=O)(=O)CC(N)C[S] + [H] (hydrogen atom), 88.0
C-H: CS(=O)(=O)C[C](N)CS + [H] (hydrogen atom), 88.2
C-H: CS(=O)(=O)CC(N)[CH]S + [H] (hydrogen atom), 95.5
C-H: CS(=O)(=O)[CH]C(N)CS + [H] (hydrogen atom), 101.3
N-H: CS(=O)(=O)CC([NH])CS + [H] (hydrogen atom), 101.7
C-H: [CH2]S(=O)(=O)CC(N)CS + [H] (hydrogen atom), 104.8